# Enthalpies of isomers, calculated (isolated molecules, 298.15 K)

## C9H14 (±0.8 kJ/mol)

isomer: ΔH relative to the lowest isomer listed (kJ/mol)
C=C(C)/C=C(/C)C1CC1: 0
C=C(C)/C=C(\C)C1CC1: 2

## C12H22N2S (±1 kJ/mol)

CS[C@H]1[C@H]2CCNC[C@H]2[C@@H]2CCCN[C@@H]21: 0
CS[C@H]1[C@H]2CCNC[C@@H]2[C@H]2CCCN[C@@H]21: 1
CS[C@H]1[C@H]2CCNC[C@@H]2[C@H]2CCCN[C@H]21: 4
CS[C@H]1[C@H]2CCNC[C@H]2[C@H]2CCCN[C@@H]21: 12

## C5H14N2O2S (±1.9 kJ/mol)

CCCS(=O)(=O)NCCN: 0
CCCNS(=O)(=O)CCN: 9
CCS(=O)(=O)NCN(C)C: 37
CN(C)CNCS(C)(=O)=O: 78